Bond lengths and angles, computed (isolated molecules, atoms numbered as in the SMILES, hydrogens last):

**C#C[C@H]1C=C1N(C)C**

bond,length (Å)
C1#C2,1.207
C2-C3,1.452
C3-C4,1.522
C4=C5,1.299
C5-N6,1.353
N6-C7,1.450
N6-C8,1.452
C5-C3,1.491

angle,value (degrees)
C1-C2-C3,179.2
C2-C3-C4,120.9
C2-C3-C5,119.6
C4-C3-C5,51.1
C3-C4-C5,63.2
C4-C5-N6,153.1
C4-C5-C3,65.7
N6-C5-C3,141.1
C5-N6-C7,115.6
C5-N6-C8,116.6
C7-N6-C8,115.2

**OB(O)[C@H](O)[C@@H](O)CC1CCC1**

bond,length (Å)
O1-B2,1.355
B2-O3,1.361
B2-C4,1.589
C4-O5,1.432
C4-C6,1.522
C6-O7,1.435
C6-C8,1.518
C8-C9,1.514
C9-C10,1.546
C10-C11,1.544
C11-C12,1.544
C12-C9,1.549

angle,value (degrees)
O1-B2-O3,120.0
O1-B2-C4,119.1
O3-B2-C4,120.9
B2-C4-O5,105.5
B2-C4-C6,115.5
O5-C4-C6,109.6
C4-C6-O7,104.5
C4-C6-C8,113.2
O7-C6-C8,111.4
C6-C8-C9,112.7
C8-C9-C10,118.7
C8-C9-C12,118.8
C10-C9-C12,88.0
C9-C10-C11,88.4

**C=CCC(=O)N(C)CC(C)C**

bond,length (Å)
C1=C2,1.332
C2-C3,1.501
C3-C4,1.521
C4=O5,1.223
C4-N6,1.359
N6-C7,1.452
N6-C8,1.454
C8-C9,1.528
C9-C10,1.523
C9-C11,1.523

angle,value (degrees)
C1-C2-C3,124.6
C2-C3-C4,109.6
C3-C4-O5,120.1
C3-C4-N6,117.1
O5-C4-N6,122.7
C4-N6-C7,123.1
C4-N6-C8,119.1
C7-N6-C8,117.8
N6-C8-C9,113.5
C8-C9-C10,111.4
C8-C9-C11,109.1
C10-C9-C11,111.2

**O=C=C/C=C/c1cccs1**

bond,length (Å)
O1=C2,1.160
C2=C3,1.321
C3-C4,1.450
C4=C5,1.344
C5-C6,1.448
C6:C7,1.373
C7:C8,1.420
C8:C9,1.364
C9:S10,1.715
S10:C6,1.727

angle,value (degrees)
O1-C2-C3,179.9
C2-C3-C4,122.5
C3-C4-C5,123.4
C4-C5-C6,125.5
C5-C6-C7,126.4
C5-C6-S10,123.2
C7-C6-S10,110.4
C6-C7-C8,113.3
C7-C8-C9,112.3
C8-C9-S10,111.7
C9-S10-C6,92.3

**O=C=C/C=C\c1cccs1**

bond,length (Å)
O1=C2,1.159
C2=C3,1.323
C3-C4,1.451
C4=C5,1.348
C5-C6,1.449
C6:C7,1.377
C7:C8,1.417
C8:C9,1.365
C9:S10,1.711
S10:C6,1.729

angle,value (degrees)
O1-C2-C3,179.8
C2-C3-C4,121.2
C3-C4-C5,127.6
C4-C5-C6,130.5
C5-C6-C7,124.4
C5-C6-S10,125.8
C7-C6-S10,109.8
C6-C7-C8,113.7
C7-C8-C9,112.4
C8-C9-S10,111.5
C9-S10-C6,92.7

**N#Cc1ccc(C[C@H](Br)N=O)cc1**

bond,length (Å)
N1#C2,1.158
C2-C3,1.435
C3:C4,1.395
C4:C5,1.387
C5:C6,1.394
C6-C7,1.504
C7-C8,1.529
C8-Br9,1.926
C8-N10,1.492
N10=O11,1.196
C6:C12,1.395
C12:C13,1.387
C13:C3,1.395

angle,value (degrees)
N1-C2-C3,179.9
C2-C3-C4,119.9
C2-C3-C13,119.9
C4-C3-C13,120.2
C3-C4-C5,119.6
C4-C5-C6,120.8
C5-C6-C7,120.6
C5-C6-C12,119.1
C7-C6-C12,120.3
C6-C7-C8,113.7
C7-C8-Br9,113.2
C7-C8-N10,107.9
Br9-C8-N10,114.2
C8-N10-O11,116.7